Vibrations of C=C(C)C/C(=N\O)C(F)(F)F, C6H8F3NO (calculated, gas phase, harmonic)

Frequencies (harmonic, cm-1): 35, 44, 63, 131, 189, 197, 226, 286, 318, 360, 406, 413, 434, 451, 479, 548, 592, 659, 694, 730, 836, 864, 919, 947, 986, 998, 1030, 1070, 1136, 1176, 1233, 1252, 1262, 1353, 1380, 1416, 1449, 1456, 1480, 1490, 1502, 1714, 1720, 3029, 3044, 3087, 3089, 3134, 3151, 3238, 3835
Zero-point energy: 368 kJ/mol
Entropy at 298.15 K (vibrations below 60 cm^-1 counted as 60): 441.5 J/(mol K)
Rotational constants (GHz): 1.508, 0.811, 0.660